Acidities, computed (isolated molecules, 298.15 K, ±0.02 eV)

**C#CC1CCN(SC)CC1**

ion formed: atom | deprotonation enthalpy (eV)
[C-]#CC1CCN(SC)CC1: C | 16.224

**C#CC1CCN([N+](=O)[O-])CC1**

[C-]#CC1CCN([N+](=O)[O-])CC1: C | 15.960

**C#CC1CCN(c2ccccc2)CC1**

[C-]#CC1CCN(c2ccccc2)CC1: C | 16.259